Geometry and vibrations, calculated (gas phase, Å, at the energy minimum)

C[C@H](O)[Si](C)(C)c1csnc1NC(=O)N[C@H]1COC[C@@H]2CCC[C@@H]21, C16H27N3O3SSi:

51
C16H27N3O3SSi
C 3.743 -2.327 -3.377
C 3.328 -1.310 0.123
H -5.444 0.595 1.181
H 2.846 -0.466 -4.075
C 2.394 -0.902 -1.012
C -4.347 3.509 2.282
O 0.305 -1.615 0.809
H 1.201 -2.666 -1.166
H 2.737 -3.999 -2.446
H 4.998 -3.696 -1.314
H -2.162 2.564 4.434
H -4.701 4.106 1.440
N -0.681 0.402 0.603
C 1.919 -2.133 -1.789
H -2.119 -0.836 3.397
H 0.778 -2.605 -3.543
S -0.398 3.930 -0.684
C -1.803 3.784 0.258
H 3.607 -3.851 -0.225
C -2.933 0.960 3.211
H 2.420 -1.838 -5.068
Si -3.463 1.974 1.699
C 1.356 -1.763 -3.158
C 4.076 -3.217 -0.988
H -3.703 4.140 2.895
C 3.121 -3.018 -2.151
H 3.700 -0.427 0.641
H 0.690 -0.901 -3.121
H 4.184 -3.055 -4.056
N 1.295 -0.069 -0.550
H -4.028 0.025 0.299
H 2.794 -1.946 0.835
C 2.598 -1.526 -4.040
H -4.887 1.469 -0.251
H -5.220 3.239 2.878
C 0.342 -0.504 0.300
H -1.332 0.019 1.282
H 2.975 -0.265 -1.682
C -1.951 2.506 0.734
H -3.816 0.816 3.847
H 4.544 -1.662 -3.053
O 4.457 -1.984 -0.402
H 1.223 0.890 -0.861
H -2.459 4.625 0.420
C -4.559 0.917 0.630
H -0.938 1.773 3.432
C -0.827 1.727 0.265
O -2.523 -0.320 2.693
N 0.053 2.358 -0.492
C -1.831 1.604 4.034
H -1.558 0.972 4.882

Vibrational wavenumbers, cm⁻¹: 11, 21, 29, 44, 54, 78, 89, 100, 109, 112, 127, 133, 148, 160, 168, 175, 181, 192, 203, 219, 250, 264, 272, 286, 299, 333, 342, 357, 368, 378, 390, 426, 439, 458, 470, 497, 531, 605, 615, 622, 653, 664, 689, 692, 701, 726, 742, 760, 776, 787, 790, 803, 808, 825, 829, 842, 860, 866, 874, 902, 908, 918, 919, 936, 959, 976, 1002, 1014, 1034, 1057, 1059, 1080, 1083, 1099, 1104, 1128, 1150, 1166, 1177, 1204, 1212, 1222, 1223, 1245, 1261, 1287, 1291, 1295, 1297, 1308, 1315, 1326, 1331, 1336, 1340, 1342, 1348, 1364, 1364, 1379, 1395, 1413, 1413, 1430, 1434, 1458, 1460, 1470, 1472, 1495, 1496, 1500, 1501, 1504, 1516, 1523, 1551, 1577, 1612, 1759, 2984, 2989, 3020, 3027, 3029, 3030, 3032, 3043, 3051, 3052, 3063, 3086, 3091, 3092, 3094, 3096, 3109, 3111, 3113, 3113, 3115, 3117, 3125, 3229, 3436, 3520, 3803
Zero-point energy: 268.4 kcal/mol
Entropy at 298.15 K (vibrations below 60 cm^-1 counted as 60): 716.5 J/(mol K)
Rotational constants (GHz): 0.396, 0.101, 0.092

C=C[C@H](F)OC(=O)C[N+](=O)[O-], C5H6FNO4:

17
C5H6FNO4
O 0.017 0.954 1.617
H -0.039 2.680 -0.880
H -0.301 -4.206 -1.029
H -0.616 -1.238 1.151
O -0.323 0.044 -0.431
C -1.013 -1.046 0.157
C 0.734 2.114 -0.370
O 0.870 4.058 0.878
O 2.545 2.672 0.938
N 1.443 3.031 0.559
C 0.112 0.992 0.428
F -2.320 -0.661 0.292
H 1.462 1.722 -1.072
C -0.910 -2.210 -0.758
H -1.307 -2.070 -1.755
H 0.016 -3.479 0.639
C -0.370 -3.359 -0.364

Vibrational wavenumbers, cm⁻¹: 28, 41, 65, 70, 112, 115, 210, 258, 345, 383, 442, 459, 568, 589, 632, 693, 709, 818, 928, 962, 967, 974, 1009, 1016, 1046, 1113, 1207, 1213, 1218, 1312, 1364, 1376, 1396, 1412, 1456, 1480, 1628, 1706, 1844, 3115, 3131, 3155, 3187, 3192, 3252
Zero-point energy: 74.6 kcal/mol
Entropy at 298.15 K (vibrations below 60 cm^-1 counted as 60): 444.7 J/(mol K)
Rotational constants (GHz): 2.845, 0.493, 0.463

CC(=O)C[C@H](O)[C@@H](O)Cl, C5H9ClO3:

18
C5H9ClO3
C -0.311 0.606 -0.098
H 2.243 -0.439 2.056
H -1.772 0.756 -2.403
C -2.040 -0.129 -1.826
O 0.564 1.423 1.976
Cl 2.839 0.601 0.049
H 0.386 1.132 -0.758
C 0.397 0.248 1.210
H 1.252 1.945 1.548
H -1.095 1.322 0.151
H -0.240 -0.410 1.804
C -0.917 -0.511 -0.907
H 0.961 -1.846 0.021
O 1.707 -1.746 0.643
H -2.915 0.131 -1.228
H -2.281 -0.955 -2.487
O -0.523 -1.661 -0.844
C 1.744 -0.468 1.093

Vibrational wavenumbers, cm⁻¹: 42, 58, 130, 151, 211, 220, 256, 322, 370, 410, 435, 460, 530, 538, 613, 684, 737, 840, 874, 936, 992, 1050, 1093, 1130, 1173, 1202, 1218, 1273, 1307, 1344, 1372, 1395, 1413, 1432, 1454, 1472, 1486, 1521, 1757, 3036, 3047, 3068, 3094, 3118, 3138, 3170, 3509, 3776
Zero-point energy: 89.9 kcal/mol
Entropy at 298.15 K (vibrations below 60 cm^-1 counted as 60): 415.0 J/(mol K)
Rotational constants (GHz): 1.930, 0.901, 0.801

CCC[C@H](C=O)N=O, C5H9NO2:

17
C5H9NO2
H -2.676 -0.721 -0.827
H -1.626 -1.085 -2.192
H -0.213 0.912 -1.631
H -1.261 1.274 -0.275
H -0.670 -0.927 0.765
O 2.045 -1.852 1.348
H 2.746 -0.129 2.127
N 0.550 1.226 1.699
C 1.093 0.257 0.694
O 1.366 2.047 2.043
H 0.382 -1.286 -0.584
H 1.714 0.840 0.006
H -2.590 0.390 -2.192
C 2.043 -0.656 1.459
C -2.005 -0.279 -1.564
C -0.036 -0.468 0.003
C -0.863 0.457 -0.880

Vibrational wavenumbers, cm⁻¹: 65, 86, 96, 117, 143, 246, 263, 310, 364, 406, 583, 674, 738, 807, 859, 928, 934, 991, 1070, 1091, 1145, 1190, 1218, 1264, 1299, 1336, 1356, 1398, 1420, 1423, 1484, 1501, 1509, 1516, 1575, 1786, 2957, 3027, 3034, 3038, 3051, 3064, 3100, 3113, 3121
Zero-point energy: 86.8 kcal/mol
Entropy at 298.15 K (vibrations below 60 cm^-1 counted as 60): 400.6 J/(mol K)
Rotational constants (GHz): 2.701, 1.296, 0.918

C#Cc1cccc(/C=N/c2cccc(CO)c2)c1CN, C17H16N2O:

36
C17H16N2O
H -2.619 5.463 -0.320
C 0.392 -4.279 -1.722
C 1.468 -2.254 -0.910
C 2.722 -1.494 -0.566
H -3.811 4.178 -0.496
C -2.144 3.661 0.738
H 3.728 -0.919 1.121
C -0.953 -2.412 -1.039
C -2.053 2.397 0.171
H 3.573 -1.998 -1.028
C -0.398 3.067 2.293
C 1.552 -3.565 -1.408
O -3.862 5.318 1.244
C -0.290 1.809 1.708
H -1.401 4.969 2.267
H 0.402 1.077 2.104
H -1.912 -1.942 -0.882
C -1.311 3.994 1.809
N -1.079 0.203 0.021
H -4.281 4.640 1.778
H 2.866 -2.281 1.311
C 3.873 -4.779 -1.751
C -1.112 1.473 0.632
H 0.983 0.186 0.113
H 0.231 3.319 3.135
H 4.798 -5.280 -1.892
H -2.707 2.107 -0.641
H 0.484 -5.286 -2.105
C 2.820 -4.207 -1.594
C 0.197 -1.689 -0.717
C -3.136 4.665 0.213
C -0.856 -3.700 -1.542
N 2.846 -1.360 0.891
C 0.066 -0.334 -0.158
H 2.674 -0.491 -0.992
H -1.749 -4.257 -1.787

Vibrational wavenumbers, cm⁻¹: 14, 30, 37, 50, 74, 82, 124, 141, 156, 166, 194, 212, 240, 258, 271, 312, 318, 334, 380, 402, 417, 452, 469, 500, 520, 547, 558, 587, 600, 621, 627, 653, 661, 712, 729, 763, 806, 812, 820, 825, 868, 904, 918, 935, 943, 948, 984, 991, 996, 1008, 1015, 1048, 1059, 1075, 1097, 1114, 1170, 1175, 1183, 1186, 1210, 1219, 1253, 1275, 1292, 1297, 1304, 1341, 1342, 1368, 1404, 1421, 1427, 1474, 1488, 1500, 1512, 1520, 1537, 1625, 1626, 1628, 1652, 1656, 1675, 2160, 3025, 3041, 3077, 3091, 3107, 3179, 3180, 3191, 3191, 3203, 3205, 3213, 3460, 3490, 3577, 3834
Zero-point energy: 182.1 kcal/mol
Entropy at 298.15 K (vibrations below 60 cm^-1 counted as 60): 585.2 J/(mol K)
Rotational constants (GHz): 0.945, 0.130, 0.118